Computed vibrations (gas phase, harmonic):

CN(COC(F)(F)F)c1cc(F)ncc1COC(=O)C1CCC1, C14H16F4N2O3

Harmonic vibrations (cm^-1): 13, 24, 33, 39, 42, 51, 55, 106, 111, 123, 146, 163, 184, 185, 211, 238, 250, 264, 284, 297, 327, 337, 398, 423, 442, 449, 456, 478, 558, 566, 580, 604, 620, 627, 689, 695, 717, 735, 750, 762, 794, 807, 857, 867, 892, 917, 944, 949, 953, 959, 978, 994, 997, 1022, 1034, 1051, 1072, 1088, 1140, 1149, 1152, 1175, 1188, 1207, 1215, 1246, 1255, 1258, 1261, 1263, 1266, 1286, 1288, 1290, 1304, 1324, 1335, 1346, 1386, 1394, 1427, 1450, 1464, 1482, 1483, 1492, 1508, 1517, 1519, 1527, 1540, 1550, 1618, 1655, 1792, 3009, 3054, 3071, 3074, 3079, 3083, 3105, 3108, 3126, 3136, 3139, 3149, 3149, 3167, 3170, 3238
Zero-point energy: 188.4 kcal/mol
Entropy at 298.15 K (vibrations below 60 cm^-1 counted as 60): 645.2 J/(mol K)
Rotational constants (GHz): 0.344, 0.169, 0.123

C=C[C@H](CC)OC(=O)Cc1ccc(Cl)cc1, C13H15ClO2

Harmonic vibrations (cm^-1): 15, 26, 32, 48, 81, 89, 115, 129, 178, 210, 234, 257, 303, 323, 346, 382, 392, 414, 422, 464, 508, 582, 605, 642, 655, 668, 711, 774, 781, 826, 842, 873, 899, 913, 944, 961, 967, 982, 990, 1015, 1020, 1037, 1046, 1092, 1119, 1120, 1153, 1157, 1170, 1198, 1223, 1289, 1295, 1311, 1312, 1324, 1334, 1343, 1390, 1396, 1421, 1440, 1453, 1483, 1484, 1504, 1516, 1531, 1622, 1646, 1698, 1795, 3039, 3041, 3069, 3082, 3086, 3120, 3122, 3146, 3155, 3166, 3185, 3186, 3212, 3213, 3253
Zero-point energy: 158.1 kcal/mol
Entropy at 298.15 K (vibrations below 60 cm^-1 counted as 60): 540.6 J/(mol K)
Rotational constants (GHz): 0.912, 0.238, 0.221